Calculated positions (bohr), a molecule relaxed and distorted. Atoms in the order of the SMILES, hydrogens last

## C=CCCCCCc1ccccc1

0.0107 hartree higher:
C1: at (-2.235, 2.076, 4.030)
C2: at (-3.431, 3.246, 2.149)
C3: at (-5.290, 2.015, 0.410)
C4: at (-4.398, 2.042, -2.346)
C5: at (-1.845, 0.770, -2.757)
C6: at (-1.831, -2.030, -2.094)
C7: at (0.758, -3.265, -2.481)
C8: at (2.739, -2.188, -0.748)
C9: at (2.718, -2.782, 1.823)
C10: at (4.476, -1.775, 3.623)
C11: at (6.305, -0.075, 2.556)
C12: at (6.350, 0.527, 0.001)
C13: at (4.576, -0.524, -1.634)
H14: at (-0.875, 3.049, 5.201)
H15: at (-2.583, 0.102, 4.437)
H16: at (-3.013, 5.222, 1.784)
H17: at (-7.099, 3.009, 0.519)
H18: at (-5.636, 0.082, 1.036)
H19: at (-5.830, 1.127, -3.521)
H20: at (-4.280, 4.003, -2.984)
H21: at (-1.290, 0.991, -4.736)
H22: at (-0.411, 1.738, -1.632)
H23: at (-3.238, -3.017, -3.240)
H24: at (-2.386, -2.283, -0.121)
H25: at (1.351, -3.017, -4.442)
H26: at (0.593, -5.295, -2.152)
H27: at (1.305, -4.076, 2.544)
H28: at (4.436, -2.222, 5.448)
H29: at (7.681, 0.737, 3.829)
H30: at (7.762, 1.814, -0.723)
H31: at (4.617, -0.047, -3.623)

Relaxed:
C1: at (-2.235, 2.076, 4.030)
C2: at (-3.431, 3.246, 2.149)
C3: at (-5.290, 2.015, 0.410)
C4: at (-4.398, 2.042, -2.346)
C5: at (-1.845, 0.770, -2.757)
C6: at (-1.831, -2.030, -2.094)
C7: at (0.758, -3.265, -2.481)
C8: at (2.739, -2.188, -0.748)
C9: at (2.718, -2.782, 1.823)
C10: at (4.480, -1.735, 3.465)
C11: at (6.305, -0.075, 2.556)
C12: at (6.350, 0.527, 0.001)
C13: at (4.576, -0.524, -1.634)
H14: at (-0.875, 3.049, 5.201)
H15: at (-2.583, 0.102, 4.437)
H16: at (-3.013, 5.222, 1.784)
H17: at (-7.099, 3.009, 0.519)
H18: at (-5.636, 0.082, 1.036)
H19: at (-5.830, 1.127, -3.521)
H20: at (-4.280, 4.003, -2.984)
H21: at (-1.290, 0.991, -4.736)
H22: at (-0.411, 1.738, -1.632)
H23: at (-3.238, -3.017, -3.240)
H24: at (-2.386, -2.283, -0.121)
H25: at (1.351, -3.017, -4.442)
H26: at (0.593, -5.295, -2.152)
H27: at (1.305, -4.076, 2.544)
H28: at (4.436, -2.222, 5.448)
H29: at (7.681, 0.737, 3.829)
H30: at (7.762, 1.814, -0.723)
H31: at (4.617, -0.047, -3.623)